Computed vibrations of C[C@H]1CCC[C@H]1CC(=O)c1nnc[nH]1, C10H15N3O (gas phase, harmonic):

Vibrational wavenumbers, cm⁻¹: 24, 46, 65, 100, 123, 148, 186, 197, 208, 251, 316, 370, 385, 482, 525, 576, 599, 635, 660, 687, 694, 750, 788, 853, 860, 867, 889, 911, 957, 965, 969, 1012, 1013, 1027, 1048, 1056, 1082, 1095, 1111, 1133, 1184, 1197, 1224, 1232, 1250, 1263, 1292, 1302, 1320, 1336, 1342, 1354, 1388, 1392, 1404, 1418, 1442, 1477, 1495, 1500, 1506, 1510, 1512, 1524, 1558, 1735, 3014, 3032, 3042, 3048, 3061, 3065, 3070, 3089, 3100, 3105, 3110, 3115, 3127, 3280, 3656
Zero-point energy: 650 kJ/mol
Entropy at 298.15 K (vibrations below 60 cm^-1 counted as 60): 476.8 J/(mol K)
Rotational constants (GHz): 1.405, 0.402, 0.346